Distorted molecules: calculated positions (Å) and forces (eV/Å, ±0.009); atoms in the order of the SMILES, hydrogens last

**Cc1ccc([C@@H](C=O)CC2CCC2)cc1**

Energy above the relaxed shape: 8.42 eV

atom x y z Fx Fy Fz
C1 0.70 -0.84 4.56 -6.28 0.14 2.27
C2 0.53 -0.19 3.21 13.97 -9.29 5.36
C3 -0.33 0.50 2.79 -13.69 8.18 -4.80
C4 -0.46 0.93 1.47 1.91 1.10 -2.27
C5 0.67 0.78 0.55 -5.25 1.58 -0.31
C6 0.69 1.18 -0.90 -2.41 6.69 5.99
C7 1.97 2.41 -1.01 -13.26 -2.40 10.83
O8 2.55 2.05 -1.81 13.07 -1.91 -13.47
C9 0.54 0.19 -1.88 6.03 0.74 -3.89
C10 -0.59 -0.61 -1.87 -4.75 -1.24 -2.40
C11 -0.91 -1.70 -3.01 -2.98 2.43 5.46
C12 -2.41 -1.29 -2.73 4.22 2.93 -4.54
C13 -2.02 0.07 -2.23 0.98 -4.60 5.93
C14 1.68 0.13 1.07 5.66 -4.33 1.83
C15 1.65 -0.42 2.38 0.89 0.51 -1.83
H16 0.17 -1.90 4.61 1.32 2.06 -0.23
H17 -0.07 -0.18 5.40 2.38 -1.81 -2.25
H18 1.66 -0.90 4.98 1.39 0.03 0.28
H19 -1.25 0.62 3.39 0.34 0.35 -0.05
H20 -1.32 1.49 1.09 0.09 -0.31 0.40
H21 -0.14 2.01 -0.90 0.35 -1.48 -0.55
H22 1.76 2.98 -0.14 1.11 2.11 0.77
H23 1.50 -0.44 -1.84 -0.98 0.51 -0.21
H24 0.68 0.82 -2.82 -0.26 -1.17 0.27
H25 -0.73 -1.08 -0.97 -0.24 -1.16 2.45
H26 -0.63 -2.64 -2.78 0.95 -3.08 0.59
H27 -0.48 -1.34 -3.80 1.60 1.57 -4.77
H28 -2.92 -1.91 -2.17 -2.38 -2.96 3.53
H29 -2.92 -1.12 -3.59 -1.82 -0.40 -2.65
H30 -2.61 0.26 -1.33 0.25 0.96 -0.15
H31 -1.88 0.85 -2.82 0.05 3.19 -3.11
H32 2.59 -0.19 0.40 -1.67 0.90 1.29
H33 2.54 -0.99 2.67 -0.59 0.16 0.23

**COC(=O)C[C@@H](O)[C@H](O)[S@@](C)=O**

Energy above the relaxed shape: 2.29 eV

atom x y z Fx Fy Fz
C1 -2.16 2.50 2.13 0.05 0.00 -0.03
O2 -1.17 1.48 2.31 0.15 -0.11 0.03
C3 -0.61 1.03 1.18 -0.02 -0.08 -0.61
O4 -0.90 1.45 0.09 -0.05 -0.03 0.12
C5 0.41 -0.04 1.46 -1.07 -1.02 2.53
C6 0.94 -0.82 0.38 3.26 8.60 -6.99
O7 2.13 -1.38 0.56 1.47 -2.59 1.95
C8 0.04 -1.43 -0.60 -0.84 -1.45 0.74
O9 -0.14 -2.66 0.03 -0.89 -1.97 -0.23
S10 0.71 -1.72 -2.29 0.32 0.36 0.32
C11 0.26 -0.12 -2.97 -0.01 -0.01 -0.05
O12 2.20 -1.72 -2.15 -0.04 -0.10 -0.05
H13 -2.97 2.12 1.51 -0.01 0.00 -0.01
H14 -2.51 2.74 3.12 0.01 -0.01 0.00
H15 -1.72 3.37 1.65 0.00 0.00 0.00
H16 -0.05 -0.84 2.03 -0.58 0.45 1.15
H17 1.19 0.39 2.09 0.07 -0.12 -0.18
H18 1.37 0.27 -0.43 -1.29 -1.94 1.48
H19 2.58 -1.59 -0.27 -0.52 0.25 -0.20
H20 -0.92 -0.94 -0.73 0.13 0.12 0.10
H21 0.71 -2.88 0.44 -0.18 -0.26 -0.12
H22 0.71 -0.07 -3.96 0.00 -0.02 -0.03
H23 0.63 0.69 -2.35 0.05 -0.04 0.10
H24 -0.83 -0.07 -3.05 -0.01 -0.02 -0.01

**CN(C)/C=C/C=C\C=C\c1ccco1**

Energy above the relaxed shape: 1.49 eV

atom x y z Fx Fy Fz
C1 2.72 -4.14 1.36 -1.23 -1.82 -3.02
N2 2.10 -3.18 0.48 -0.86 1.39 -1.42
C3 0.77 -3.52 -0.17 1.17 1.96 5.50
C4 2.28 -1.83 0.79 1.27 -2.27 0.33
C5 1.44 -0.85 0.52 2.20 4.27 1.25
C6 1.86 0.60 0.84 0.87 -1.95 0.17
C7 1.18 1.73 0.62 -1.73 -2.45 -1.58
C8 -0.11 1.73 -0.07 0.60 -0.86 1.31
C9 -0.84 2.82 -0.12 -2.69 2.16 -1.44
C10 -2.20 2.93 -0.71 1.07 3.01 0.01
C11 -2.98 4.04 -1.04 0.53 0.14 0.68
C12 -4.14 3.49 -1.68 -0.72 2.66 -0.09
C13 -4.00 2.17 -1.73 1.02 0.23 0.24
O14 -2.80 1.90 -1.19 0.37 -4.30 0.20
H15 2.73 -5.10 0.71 0.30 1.16 1.56
H16 2.13 -4.26 2.22 -0.70 -0.57 1.41
H17 3.69 -3.84 1.62 1.30 0.33 0.20
H18 0.59 -2.83 -0.91 -0.31 0.93 -1.79
H19 0.79 -4.52 -0.39 -0.04 -2.44 -1.09
H20 0.01 -3.36 0.67 0.47 -0.31 -1.28
H21 3.27 -1.67 1.27 -0.86 0.25 -0.31
H22 0.52 -0.96 0.09 -2.06 -0.55 -0.96
H23 2.85 0.75 1.30 -0.58 -0.50 -0.11
H24 1.51 2.63 0.96 1.04 2.08 0.69
H25 -0.62 0.83 -0.32 0.23 -0.52 -0.27
H26 -0.48 3.81 0.09 0.47 0.12 0.47
H27 -2.78 5.12 -0.86 -0.12 -1.05 -0.06
H28 -4.95 4.10 -2.03 -0.13 -0.19 -0.10
H29 -4.49 1.35 -2.13 -0.88 -0.88 -0.50

**C[C@@H](Cc1ccco1)OC(=O)C[N+](=O)[O-]**

Energy above the relaxed shape: 6.98 eV

atom x y z Fx Fy Fz
C1 -1.62 1.91 -1.42 -0.48 -0.25 4.72
C2 -1.19 0.60 -0.64 18.43 16.04 -13.44
C3 -0.32 -0.27 -1.78 -0.10 7.00 -2.03
C4 0.31 -1.39 -1.30 0.95 -4.71 2.92
C5 1.48 -1.70 -0.59 -7.46 -5.69 -1.23
C6 1.07 -3.21 -0.13 5.40 1.53 0.20
C7 -0.12 -3.56 -0.58 -0.76 2.29 -0.42
O8 -0.69 -2.43 -1.24 1.57 -1.22 0.62
O9 -0.08 1.08 0.11 -2.46 -1.14 5.45
C10 -0.64 1.17 1.51 3.30 1.28 -4.02
O11 -1.76 1.16 1.76 -3.93 -0.78 0.57
C12 0.35 1.54 2.48 3.84 -4.91 2.86
N13 1.72 1.52 1.85 3.87 -0.05 0.29
O14 2.48 0.51 1.78 -2.74 0.75 0.35
O15 2.20 2.61 1.57 -1.16 0.17 -0.14
H16 -0.84 2.59 -1.73 0.57 -0.68 -0.18
H17 -2.18 2.50 -0.63 0.21 -0.39 -0.98
H18 -2.26 1.62 -2.14 -2.06 -0.38 -2.61
H19 -1.71 0.04 -0.36 -14.82 -14.41 8.93
H20 -0.99 -0.36 -2.67 0.79 -0.36 0.67
H21 0.60 0.51 -2.04 -2.43 -1.66 0.34
H22 2.32 -1.21 -0.42 3.15 1.95 0.64
H23 1.91 -3.89 0.29 -2.03 1.23 -0.46
H24 -0.67 -4.46 -0.36 -0.29 0.37 -0.57
H25 0.30 2.46 2.98 -0.61 1.56 0.33
H26 0.49 0.65 3.41 -0.74 2.45 -2.82